Calculated electron affinities of radicals (isolated molecules, 298.15 K, machine-learned potential, ±0.5 kcal/mol)

| radical | anion | electron affinity (kcal/mol) |
| --- | --- | --- |
| C[N]CO | C[N-]CO | 26.5 |
| CCNC(=O)[CH]N(C)C | CCNC(=O)[CH-]N(C)C | 27.2 |
| C=CC(=C)[CH]C(=O)O | C=CC(=C)[CH-]C(=O)O | 45.5 |
| CNC[O] | CNC[O-] | 45.5 |
| CC(C)(O)[CH]C(=O)O | CC(C)(O)[CH-]C(=O)O | 49.5 |
| [S]Cc1cnsc1 | [S-]Cc1cnsc1 | 56.7 |
| [CH2]C(=O)N=CC(N)=O | [CH2-]C(=O)N=CC(N)=O | 58.9 |
| [O]CC=NCC(F)(F)F | [O-]CC=NCC(F)(F)F | 59.9 |
| CC[N]C(=O)CN(C)C | CC[N-]C(=O)CN(C)C | 63.4 |
| CC(CCl)C(=O)O[O] | CC(CCl)C(=O)O[O-] | 64.4 |
| C=CC(=C)CC([O])=O | C=CC(=C)CC(=O)[O-] | 80.5 |
| CC(=O)N=CC([NH])=O | CC(=O)N=CC([NH-])=O | 83.4 |
| O=C(O)[N]B(O)O | O=C(O)[N-]B(O)O | 84.4 |
| [O]B(O)NC(=O)O | O=C(O)NB([O-])O | 88.7 |
| CC(C)(O)CC([O])=O | CC(C)(O)CC(=O)[O-] | 90.0 |
| [O]C(=O)NB(O)O | O=C([O-])NB(O)O | 92.9 |